Calculated proton affinities (isolated molecules, 298.15 K, ±0.5 kcal/mol)

**CCC(=O)Nc1cccc(F)c1**

ion formed: atom; proton affinity (kcal/mol)
CCC(=[OH+])Nc1cccc(F)c1: O; 210.1

**[N-]=[N+]=NC(=O)c1ccc(CN)o1**

[N-]=[N+]=NC(=O)c1ccc(C[NH3+])o1: N; 214.6
[N-]=[N+]=NC(=[OH+])c1ccc(CN)o1: O; 206.6

**COc1ccc2nc(F)[nH]c2c1**

COc1ccc2[nH+]c(F)[nH]c2c1: N; 220.7
C[OH+]c1ccc2nc(F)[nH]c2c1: O; 187.8

**O=C(O)c1cc2cccc(C(F)(F)F)c2[nH]1**

OC(=[OH+])c1cc2cccc(C(F)(F)F)c2[nH]1: O; 196.6

**CSCNCCl**

CSC[NH2+]CCl: N; 208.6
C[SH+]CNCCl: S; 198.2